A distorted molecule: computed positions (nm), relaxed positions (nm), forces (kJ/mol/nm, ±9) and work on the way back, half of force times distance (kJ/mol); atoms in the order of the SMILES, hydrogens last

# N#Cc1ccc([C@H](O)[C@H](O)CC(F)F)cc1

27
positions, relaxed positions, forces, work
N -0.3983 0.2316 0.3489 -0.3983 0.2316 0.3489 -14 12 8 0.0
C -0.3094 0.1776 0.2981 -0.3094 0.1776 0.2981 0 -4 4 0.0
C -0.1996 0.1103 0.2349 -0.1996 0.1103 0.2349 39 15 -13 0.0
C -0.0791 0.1774 0.2142 -0.0791 0.1774 0.2142 -8 29 15 0.0
C 0.0269 0.1122 0.1525 0.0269 0.1122 0.1525 0 -18 -5 0.0
C 0.0134 -0.0201 0.1113 0.0134 -0.0201 0.1113 -81 -1 -84 0.0
C 0.1248 -0.0915 0.0401 0.1248 -0.0915 0.0401 598 365 193 0.0
O 0.2446 -0.0185 0.0545 0.2446 -0.0185 0.0545 387 215 458 0.0
C 0.1031 -0.1064 -0.1077 0.0940 -0.1123 -0.1085 -4254 -2743 -309 27.6
O 0.2048 -0.1869 -0.1566 0.2048 -0.1869 -0.1566 1069 4 -212 0.0
C 0.0765 0.0192 -0.1832 0.0765 0.0192 -0.1832 665 867 -175 0.0
C 0.0217 -0.0002 -0.3217 0.0217 -0.0002 -0.3217 -5 -162 -5 0.0
F 0.1057 -0.0800 -0.3957 0.1057 -0.0800 -0.3957 13 0 4 0.0
F 0.0140 0.1182 -0.3866 0.0140 0.1182 -0.3866 17 -18 65 0.0
C -0.1070 -0.0870 0.1336 -0.1070 -0.0870 0.1336 12 -4 2 0.0
C -0.2135 -0.0227 0.1947 -0.2135 -0.0227 0.1947 4 -27 -3 0.0
H -0.0691 0.2801 0.2464 -0.0691 0.2801 0.2464 2 -22 -4 0.0
H 0.1207 0.1631 0.1367 0.1207 0.1631 0.1367 11 9 -3 0.0
H 0.1362 -0.1914 0.0834 0.1362 -0.1914 0.0834 -39 -23 -97 0.0
H 0.3099 -0.0636 0.0000 0.3099 -0.0636 0.0000 21 5 41 0.0
H 0.0022 -0.1718 -0.1162 0.0022 -0.1718 -0.1162 1577 1196 196 0.0
H 0.2033 -0.1861 -0.2527 0.2033 -0.1861 -0.2527 -13 35 43 0.0
H 0.0063 0.0831 -0.1297 0.0063 0.0831 -0.1297 29 -66 61 0.0
H 0.1718 0.0715 -0.1901 0.1718 0.0715 -0.1901 -37 337 -194 0.0
H -0.0767 -0.0470 -0.3245 -0.0767 -0.0470 -0.3245 7 -6 22 0.0
H -0.1173 -0.1906 0.1039 -0.1173 -0.1906 0.1039 -2 8 -6 0.0
H -0.3067 -0.0744 0.2121 -0.3067 -0.0744 0.2121 6 -3 -2 0.0

Sum of the work: 27.6 kJ/mol. Energy above the relaxed shape: 29.4 kJ/mol